Bond dissociation enthalpies of CC(=O)c1cncc(S)c1 (calculated, gas phase, 298.15 K, ±2 kJ/mol)

bond: radicals formed, bond dissociation enthalpy (kJ/mol)
C-H: CC(=O)c1[c]c(S)cnc1 + hydrogen atom ([H]), 470.7
C-H: CC(=O)c1cn[c]c(S)c1 + hydrogen atom ([H]), 448.9
C-H: CC(=O)c1[c]ncc(S)c1 + hydrogen atom ([H]), 448.0
C-C: acetyl radical (C[C]=O) + Sc1c[c]cnc1, 408.7
C-H: [CH2]C(=O)c1cncc(S)c1 + hydrogen atom ([H]), 404.0
C-S: CC(=O)c1c[c]cnc1 + sulfanyl radical ([SH]), 367.2
C-C: methyl radical ([CH3]) + O=[C]c1cncc(S)c1, 359.6
S-H: CC(=O)c1cncc([S])c1 + hydrogen atom ([H]), 341.8